## Electron affinities of radicals (computed, gas phase, 298.15 K, ±0.5 kcal/mol)

{"radical": "Cc1cccnc1C([NH])=O", "anion": "Cc1cccnc1C([NH-])=O", "electron_affinity_kcal_per_mol": 66.3}
{"radical": "Cc1cccnc1C([O])=O", "anion": "Cc1cccnc1C(=O)[O-]", "electron_affinity_kcal_per_mol": 82.4}